**Conformers (computed, isolated molecules, atoms numbered as in the SMILES, hydrogens last, from a machine-learned potential, ±0.1 kcal/mol)**

**C=C=COC(F)(F)F**

conformer: shape, ΔE (kcal/mol)
1: C2-C3-O4-C5 -159°; C3-O4-C5-F6 60°, 0.00
2: C2-C3-O4-C5 1°; C3-O4-C5-F6 179°, 0.11

**C=C=Cc1ccc(OC)cc1**

1: C2-C3-C4-C5 -179°; C6-C7-O8-C9 -1°, 0.00
2: C2-C3-C4-C5 0°; C6-C7-O8-C9 0°, 0.16